Computed bond dissociation enthalpy by substituent (gas phase, 298.15 K, from a machine-learned potential, ±0.5 kcal/mol)

substituent	molecule	product	bond dissociation enthalpy (kcal/mol)
bromo	C#Cc1cccc(CCBr)c1	C#Cc1c[c]ccc1 + [CH2]CBr	101.0
vinyl	C#Cc1cccc(CCC=C)c1	C#Cc1c[c]ccc1 + [CH2]CC=C	103.3
carboxy	C#Cc1cccc(CCC(=O)O)c1	C#Cc1c[c]ccc1 + [CH2]CC(=O)O	103.4
methoxycarbonyl	C#Cc1cccc(CCC(=O)OC)c1	C#Cc1c[c]ccc1 + [CH2]CC(=O)OC	103.6
fluoro	C#Cc1cccc(CCF)c1	C#Cc1c[c]ccc1 + [CH2]CF	103.8
hydroxymethyl	C#Cc1cccc(CCCO)c1	C#Cc1c[c]ccc1 + [CH2]CCO	104.0
carbamoyl	C#Cc1cccc(CCC(N)=O)c1	C#Cc1c[c]ccc1 + [CH2]CC(N)=O	104.1
hydroxy	C#Cc1cccc(CCO)c1	C#Cc1c[c]ccc1 + [CH2]CO	104.2